**Heats of reaction (calculated, isolated molecules, 298.15 K, ±0.02 eV)**

reaction: type | reaction enthalpy (eV)
CCC(=O)C(=O)CBr + methane (C) → bromoethane (CCBr) + CCC(=O)C=O: exchange of groups with methane | 0.283
CCC(=O)C(=O)CBr + chlorine (ClCl) → CC(Cl)C(=O)C(=O)CBr + hydrogen chloride (Cl): chlorination of a saturated carbon | -1.160
CCC(=O)C(=O)CBr + hydroxylamine (NO) → CCC(=NO)C(=O)CBr + water (O): oxime formation | -0.619
CCC(=O)C(=O)CBr + hydrogen ([H][H]) → CCC(=O)C(O)CBr: hydrogenation of the C=O bond | -0.951
O=[N+]([O-])N1CCNCC1 + chlorine (ClCl) → O=[N+]([O-])N1CCNCC1Cl + hydrogen chloride (Cl): chlorination of a saturated carbon | -1.304
O=[N+]([O-])N1CCNCC1 + chlorine (ClCl) → O=[N+]([O-])N1CCNC(Cl)C1 + hydrogen chloride (Cl): chlorination of a saturated carbon | -1.303
SC1C=CCC1 + water (O) → OC1CCC(S)C1: addition of water to the C=C bond | -0.380
SC1C=CCC1 + chlorine (ClCl) → SC1(Cl)C=CCC1 + hydrogen chloride (Cl): chlorination of a saturated carbon | -1.274
SC1C=CCC1 + hydrogen bromide (Br) → SC1CCC(Br)C1: addition of hydrogen bromide to the C=C bond | -0.666
SC1C=CCC1 + chlorine (ClCl) → SC1C=CCC1Cl + hydrogen chloride (Cl): chlorination of a saturated carbon | -1.320